Distorted molecules: calculated positions (Å) and forces (eV/Å, ±0.009); atoms in the order of the SMILES, hydrogens last

N#C[C@@H]1CC[C@H](N)CC1

Energy above the relaxed shape: 0.361 eV

atom x y z Fx Fy Fz
N1 0.218 -2.484 -2.098 0.019 -0.028 -0.088
C2 -0.046 -2.122 -1.033 -0.023 0.030 0.107
C3 -0.369 -1.629 0.313 -0.016 -0.013 0.000
C4 -1.521 -0.618 0.244 0.056 -0.046 -0.014
C5 -1.107 0.659 -0.479 4.534 -3.965 -0.062
C6 0.121 1.296 0.156 0.098 -0.104 0.030
N7 0.437 2.529 -0.556 -0.009 -0.011 -0.026
C8 1.270 0.288 0.215 0.020 0.050 0.033
C9 0.869 -0.985 0.951 0.005 -0.017 -0.018
H10 -0.677 -2.494 0.902 0.008 -0.002 -0.002
H11 -2.386 -1.069 -0.242 0.004 0.001 0.003
H12 -1.810 -0.382 1.271 0.003 0.002 -0.004
H13 -0.883 0.428 -1.526 0.077 -0.065 0.011
H14 -1.828 1.292 -0.478 -4.751 4.162 0.038
H15 -0.136 1.579 1.183 -0.006 0.004 -0.007
H16 0.672 2.315 -1.519 -0.001 0.003 0.004
H17 1.256 2.969 -0.154 -0.009 0.003 0.004
H18 1.573 0.042 -0.807 0.001 -0.006 -0.015
H19 2.134 0.744 0.703 -0.006 -0.013 -0.003
H20 1.693 -1.698 0.970 -0.009 0.012 0.003
H21 0.617 -0.749 1.987 0.000 0.001 0.007

Bond to hydrogen, length, relaxed length, force on H away from its neighbour:
C3–H10 1.091 1.091 -0.002
C4–H11 1.090 1.090 -0.005
C4–H12 1.093 1.093 -0.004
C5–H13 1.095 1.095 0.019
C5–H14 0.959 1.090 6.316
C6–H15 1.096 1.096 -0.004
N7–H16 1.014 1.014 -0.005
N7–H17 1.013 1.013 -0.004
C8–H18 1.094 1.094 0.016
C8–H19 1.092 1.092 -0.012
C9–H20 1.090 1.090 -0.015
C9–H21 1.092 1.092 0.007

C/N=C(\CC#N)Cc1ccccc1

Energy above the relaxed shape: 9.629 eV

atom x y z Fx Fy Fz
C1 -2.166 1.797 2.149 -0.806 1.948 -1.556
N2 -1.023 1.933 1.203 -2.038 -3.714 -1.655
C3 -1.105 1.064 0.182 8.529 9.529 2.942
C4 -1.937 0.143 -0.217 -4.634 -7.523 11.586
C5 -2.268 -0.154 -1.405 -1.443 -1.326 -19.867
N6 -2.250 -0.143 -2.739 -0.511 -0.358 10.729
C7 0.169 1.167 -0.699 1.094 4.326 5.356
C8 1.040 0.045 -0.359 -0.332 -0.575 -9.203
C9 1.314 -0.792 -1.534 -4.557 1.229 -3.699
C10 2.050 -1.905 -1.645 2.605 -0.366 7.417
C11 2.736 -2.376 -0.314 -5.869 10.774 -1.370
C12 2.441 -1.355 0.763 5.316 -6.069 -2.023
C13 1.925 -0.120 0.567 0.283 -2.230 1.474
H14 -2.058 2.738 2.649 -0.125 0.049 1.427
H15 -2.141 0.911 2.785 -0.059 0.226 -0.081
H16 -3.167 1.997 1.622 1.137 -1.053 0.575
H17 -1.413 -0.931 0.375 -0.912 2.106 -1.780
H18 -2.840 0.028 0.569 1.114 0.593 -1.768
H19 -0.183 1.386 -1.630 -0.015 -0.339 -3.036
H20 0.830 2.248 -0.329 -2.281 -3.056 -0.969
H21 0.554 -0.628 -2.589 2.226 -0.095 3.283
H22 1.974 -2.689 -2.260 -0.226 -1.983 -3.336
H23 3.049 -3.281 -0.360 2.447 -5.620 0.792
H24 3.017 -1.565 1.668 -0.594 0.206 0.123
H25 1.696 0.237 1.446 -0.351 3.322 4.642

Bond to hydrogen, length, relaxed length, force on H away from its neighbour:
C1–H14 1.071 1.086 0.697
C1–H15 1.091 1.091 -0.232
C1–H16 1.149 1.092 -1.438
C4–H17 1.334 1.093 -2.845
C4–H18 1.203 1.088 -2.049
C7–H19 1.019 1.090 2.706
C7–H20 1.320 1.088 -3.917
C9–H21 1.311 1.083 -3.946
C10–H22 0.999 1.082 3.626
C11–H23 0.959 1.082 6.066
C12–H24 1.093 1.081 -0.251
C13–H25 0.976 1.084 5.478

C=C[C@H](CCl)N/C=C\C(F)(F)F

Energy above the relaxed shape: 1.489 eV

atom x y z Fx Fy Fz
C1 -0.728 -1.463 -1.618 -6.182 0.298 -0.934
C2 0.483 -1.562 -1.386 8.353 0.516 1.835
C3 1.295 -0.692 -0.369 0.826 1.140 -2.217
C4 2.182 -1.475 0.576 -1.098 -2.492 -1.937
Cl5 1.122 -2.580 1.549 0.171 0.160 0.147
N6 0.501 0.242 0.310 -4.180 -1.030 4.881
C7 -0.061 1.362 -0.235 0.507 1.055 0.547
C8 -1.057 2.207 0.195 0.791 -3.244 1.633
C9 -2.003 1.961 1.360 0.821 -2.893 -2.527
F10 -3.251 2.098 0.970 -1.190 -0.025 -0.396
F11 -1.906 0.596 1.796 0.038 1.966 -0.192
F12 -1.856 2.737 2.360 0.752 1.021 2.070
H13 -1.156 -2.104 -2.358 -0.471 -0.057 -0.380
H14 -1.375 -0.797 -1.072 -0.177 0.025 0.068
H15 1.168 -2.146 -1.992 -0.275 -0.445 -0.001
H16 2.031 -0.007 -0.946 -0.838 -1.289 0.311
H17 2.748 -2.208 -0.100 -0.145 1.317 1.394
H18 2.707 -0.879 1.279 0.736 0.397 0.204
H19 -0.161 -0.229 1.127 2.298 1.530 -2.784
H20 0.612 1.742 -0.992 -0.420 0.158 -0.608
H21 -1.255 3.053 -0.346 -0.317 1.889 -1.112

Bond to hydrogen, length, relaxed length, force on H away from its neighbour:
C1–H13 1.068 1.079 0.486
C1–H14 1.077 1.081 0.156
C2–H15 1.085 1.085 0.066
C3–H16 1.159 1.097 -1.449
C4–H17 1.147 1.086 -1.735
C4–H18 1.061 1.086 0.723
N6–H19 1.152 1.008 -3.920
C7–H20 1.082 1.084 0.220
C8–H21 1.024 1.078 2.210

COCNC(=S)NS(C)(=O)=O

Energy above the relaxed shape: 1.773 eV

atom x y z Fx Fy Fz
C1 -1.842 -2.628 -0.759 2.179 -1.917 0.103
O2 -2.439 -1.592 -0.082 -1.667 -0.019 -1.692
C3 -1.590 -0.969 0.716 -1.254 1.498 6.319
N4 -0.566 -0.146 0.146 -6.090 -0.247 0.450
C5 0.599 -0.539 0.128 8.289 -1.036 -0.162
S6 1.395 -1.787 0.893 -0.512 -0.786 0.319
N7 1.539 0.257 -0.569 1.526 1.830 -1.307
S8 1.368 1.910 -0.921 -5.522 -2.503 6.151
C9 1.485 2.674 0.779 0.728 -0.549 -1.295
O10 2.448 2.320 -1.642 3.284 1.364 -3.095
O11 -0.050 2.016 -1.226 1.397 0.717 -1.027
H12 -1.572 -3.463 0.007 0.223 1.411 -1.256
H13 -2.565 -3.108 -1.392 -0.229 0.245 -0.609
H14 -0.923 -2.218 -1.339 -1.430 -1.227 0.819
H15 -2.284 -0.294 1.371 1.291 -0.641 -1.255
H16 -1.167 -1.660 1.539 0.046 0.859 -1.688
H17 -0.881 0.631 -0.377 -0.011 0.985 -0.732
H18 2.563 0.011 -0.528 -1.885 -0.194 0.292
H19 0.748 2.261 1.485 0.091 0.398 -0.647
H20 2.488 2.458 1.133 0.112 -0.213 0.062
H21 1.473 3.745 0.587 -0.568 0.022 0.251

Bond to hydrogen, length, relaxed length, force on H away from its neighbour:
C1–H12 1.165 1.092 -1.786
C1–H13 1.074 1.085 0.404
C1–H14 1.161 1.091 -1.974
C3–H15 1.169 1.087 -1.840
C3–H16 1.155 1.090 -1.700
N4–H17 0.988 1.013 1.165
N7–H18 1.054 1.011 -1.775
C9–H19 1.101 1.086 -0.625
C9–H20 1.085 1.086 0.166
C9–H21 1.088 1.087 -0.016